Heats of reaction, computed (isolated molecules, 298.15 K, ±0.019 to 0.04 eV)

reaction,type,ΔH (eV)
C=CCCC=S + bromine (BrBr) -> S=CCCC(Br)CBr,addition of bromine to the C=C bond,-1.287
C=CCCC=S + methane (C) -> propene (C=CC) + CCC=S,exchange of groups with methane,0.095
C=CCCC=S + hydrogen bromide (Br) -> CC(Br)CCC=S,addition of hydrogen bromide to the C=C bond,-0.865
C=CCCC=S + hydrogen ([H][H]) -> CCCCC=S,hydrogenation of the C=C bond,-1.322
C=CCCC=S + chlorine (ClCl) -> C=CC(Cl)CC=S + hydrogen chloride (Cl),chlorination of a saturated carbon,-1.289
C=CCCC=S + chlorine (ClCl) -> C=CCC(Cl)C=S + hydrogen chloride (Cl),chlorination of a saturated carbon,-1.265
C=CCCC=S + water (O) -> OCCCCC=S,addition of water to the C=C bond,-0.383
C=CCCC=S + methane (C) -> C=CCCC + C=S,exchange of groups with methane,0.345
CC#CC(=S)COc1ccccc1 + chlorine (ClCl) -> CC#CC(=S)COc1ccc(Cl)cc1 + hydrogen chloride (Cl),chlorination of the aromatic ring,-1.258
CC#CC(=S)COc1ccccc1 + nitric acid (O[N+](=O)[O-]) -> CC#CC(=S)COc1cccc([N+](=O)[O-])c1 + water (O),nitration of the aromatic ring with nitric acid,-1.320
CC#CC(=S)COc1ccccc1 + chlorine (ClCl) -> CC#CC(=S)COc1ccccc1Cl + hydrogen chloride (Cl),chlorination of the aromatic ring,-1.216
CC#CC(=S)COc1ccccc1 + nitric acid (O[N+](=O)[O-]) -> CC#CC(=S)COc1ccccc1[N+](=O)[O-] + water (O),nitration of the aromatic ring with nitric acid,-1.137
CC#CC(=S)COc1ccccc1 + methane (C) -> CC#CC + S=CCOc1ccccc1,exchange of groups with methane,0.338
CC#CC(=S)COc1ccccc1 + chlorine (ClCl) -> S=C(C#CCCl)COc1ccccc1 + hydrogen chloride (Cl),chlorination of a saturated carbon,-1.001
CC#CC(=S)COc1ccccc1 + hydrogen ([H][H]) -> CC=CC(=S)COc1ccccc1,hydrogenation of the C#C bond to C=C,-1.821
CC#CC(=S)COc1ccccc1 + chlorine (ClCl) -> CC#CC(=S)C(Cl)Oc1ccccc1 + hydrogen chloride (Cl),chlorination of a saturated carbon,-1.262